**Calculated geometry and vibrations (isolated molecules, Å, at the energy minimum)**

**CS(=O)(=O)C/C=C/c1cccc(Cl)c1, C10H11ClO2S**

25
CS(=O)(=O)C/C=C/c1cccc(Cl)c1 C10H11ClO2S
C -0.430 2.933 -2.876
H -1.398 -0.068 1.143
H -2.413 2.142 -2.718
C -1.118 1.293 -1.241
H 1.182 -1.046 2.552
C -0.330 -0.177 1.275
H -0.366 -0.732 3.358
H 2.172 2.047 -0.889
Cl 2.093 3.876 -3.042
C 0.852 2.886 -2.350
S -0.438 -2.724 2.238
H -1.891 0.660 -0.830
C -1.412 2.124 -2.311
C 1.164 2.060 -1.279
H -0.649 3.584 -3.709
H 1.537 -3.306 1.092
O -1.827 -2.702 1.879
O -0.005 -3.441 3.401
C 0.533 0.417 0.443
H 1.597 0.301 0.627
H 0.258 -2.703 -0.018
C 0.174 1.259 -0.704
C 0.478 -3.317 0.850
C 0.101 -1.030 2.417
H 0.137 -4.337 0.693

Vibrational wavenumbers, cm⁻¹: 16, 44, 44, 83, 126, 188, 194, 204, 224, 262, 290, 310, 337, 398, 419, 444, 463, 472, 520, 566, 631, 688, 703, 718, 776, 797, 840, 887, 904, 920, 931, 970, 985, 993, 1000, 1014, 1090, 1104, 1126, 1163, 1181, 1189, 1234, 1266, 1305, 1326, 1342, 1349, 1351, 1380, 1444, 1456, 1462, 1465, 1518, 1617, 1642, 1705, 3055, 3063, 3123, 3140, 3170, 3177, 3184, 3192, 3195, 3206, 3219
Zero-point energy: 119.8 kcal/mol
Entropy at 298.15 K (vibrations below 60 cm^-1 counted as 60): 496.2 J/(mol K)
Rotational constants (GHz): 1.632, 0.178, 0.169

**CS(=O)(=O)C/C=C\c1cccc(O)c1, C10H12O3S**

26
CS(=O)(=O)C/C=C\c1cccc(O)c1 C10H12O3S
H -0.371 -2.823 -0.062
C -0.636 0.091 -1.581
C -0.165 -1.148 -1.389
H 1.099 1.982 2.512
C -0.487 2.265 1.500
H -0.833 0.391 -2.604
H 1.949 -3.874 -1.017
C 2.474 -2.929 -0.903
C -0.132 1.328 0.535
C -2.511 2.740 0.307
C -1.681 2.970 1.397
S 1.749 -2.021 0.426
O 0.314 2.533 2.567
O 2.384 -0.733 0.471
H -1.935 3.693 2.158
H 3.506 -3.105 -0.608
H 2.437 -2.333 -1.810
H 0.820 0.818 0.604
H -0.396 -1.253 0.756
C -2.164 1.814 -0.669
H -2.816 1.644 -1.516
H 0.015 -1.760 -2.265
O 1.752 -2.853 1.592
H -3.436 3.293 0.218
C -0.978 1.085 -0.550
C 0.043 -1.814 -0.069

Vibrational wavenumbers, cm⁻¹: 35, 44, 70, 109, 127, 197, 219, 233, 235, 306, 328, 379, 400, 408, 431, 457, 472, 482, 526, 537, 589, 657, 696, 717, 754, 760, 805, 824, 903, 912, 941, 959, 973, 980, 989, 999, 1015, 1050, 1097, 1158, 1176, 1190, 1200, 1217, 1271, 1276, 1298, 1351, 1353, 1364, 1372, 1436, 1453, 1464, 1466, 1487, 1541, 1645, 1656, 1691, 3058, 3062, 3120, 3150, 3167, 3171, 3176, 3181, 3182, 3197, 3212, 3825
Zero-point energy: 128.9 kcal/mol
Entropy at 298.15 K (vibrations below 60 cm^-1 counted as 60): 481.7 J/(mol K)
Rotational constants (GHz): 1.183, 0.360, 0.298

**CS(=O)(=O)C/C=C/c1cccc(S)c1, C10H12O2S2**

26
CS(=O)(=O)C/C=C/c1cccc(S)c1 C10H12O2S2
O 4.762 0.902 0.850
H 3.336 -0.556 2.842
H 2.992 -0.136 -1.051
C -3.154 -1.471 -1.520
H -1.195 -2.037 -2.192
S -4.242 1.370 1.090
C 1.093 0.728 -0.484
C 2.580 0.750 -0.570
H -1.355 1.158 0.657
H 3.352 -1.459 1.302
C -1.107 -0.413 -0.792
H -3.661 -2.213 -2.121
H 1.829 -0.711 1.896
H 0.630 1.615 -0.070
C -1.858 0.432 0.032
C -1.768 -1.374 -1.559
C -3.896 -0.622 -0.712
C 2.910 -0.627 1.844
O 2.695 1.959 1.738
H -4.974 -0.703 -0.679
H -3.235 2.045 1.652
H 0.857 -1.175 -1.312
C -3.243 0.333 0.072
S 3.342 0.885 1.040
C 0.355 -0.318 -0.872
H 2.956 1.638 -1.084

Vibrational wavenumbers, cm⁻¹: 21, 39, 42, 91, 117, 124, 182, 194, 208, 236, 261, 281, 309, 338, 385, 421, 440, 462, 471, 523, 565, 622, 689, 698, 708, 774, 794, 842, 888, 899, 914, 929, 949, 970, 986, 990, 998, 1014, 1085, 1113, 1131, 1162, 1179, 1190, 1238, 1265, 1296, 1329, 1347, 1350, 1357, 1380, 1447, 1461, 1464, 1465, 1511, 1619, 1639, 1704, 2717, 3055, 3063, 3123, 3137, 3170, 3177, 3178, 3180, 3186, 3189, 3207
Zero-point energy: 125.1 kcal/mol
Entropy at 298.15 K (vibrations below 60 cm^-1 counted as 60): 509.8 J/(mol K)
Rotational constants (GHz): 1.130, 0.214, 0.190

**CS(=O)(=O)C/C=C\c1cccc([N+](=O)[O-])c1, C10H11NO4S**

27
CS(=O)(=O)C/C=C\c1cccc([N+](=O)[O-])c1 C10H11NO4S
C -1.219 -1.668 -0.352
C 0.063 -4.000 -1.164
H -0.697 -4.584 -0.653
H -2.953 -0.613 -1.176
H -0.338 -1.445 0.248
N 0.847 3.711 2.636
C -1.984 -0.441 -0.729
C 2.110 1.173 0.225
C 2.101 2.144 1.217
O 0.379 -1.759 -2.430
H -2.287 1.610 -0.773
O 1.915 4.060 3.118
O -0.242 4.164 2.955
C 0.921 0.737 -0.353
C -1.588 0.821 -0.522
H 0.881 -3.733 -0.501
O -1.823 -2.898 -2.576
H 3.050 0.759 -0.110
H -1.245 2.709 1.372
H 0.944 0.007 -1.150
H 3.006 2.500 1.681
C -0.308 1.262 0.062
H -1.861 -2.372 0.178
S -0.666 -2.530 -1.817
C 0.876 2.671 1.598
C -0.321 2.260 1.039
H 0.440 -4.546 -2.026

Vibrational wavenumbers, cm⁻¹: 26, 40, 50, 66, 101, 123, 168, 190, 200, 225, 264, 314, 339, 372, 391, 414, 438, 449, 497, 503, 541, 570, 649, 685, 701, 728, 759, 774, 796, 820, 836, 910, 920, 940, 971, 974, 983, 999, 1015, 1028, 1042, 1110, 1120, 1170, 1184, 1190, 1228, 1266, 1271, 1330, 1339, 1353, 1376, 1386, 1428, 1454, 1463, 1464, 1474, 1521, 1592, 1622, 1666, 1697, 3057, 3062, 3129, 3160, 3167, 3176, 3191, 3193, 3205, 3220, 3238
Zero-point energy: 127.7 kcal/mol
Entropy at 298.15 K (vibrations below 60 cm^-1 counted as 60): 516.7 J/(mol K)
Rotational constants (GHz): 1.386, 0.196, 0.182